Calculated conformers (isolated molecules, atoms numbered as in the SMILES, hydrogens last, ±0.4 kJ/mol):

O=C(O)[C@H]1CC[C@H](/C=N/[C@@H]2CC[C@@H]3OCCC[C@H]3C2)C1:

{"conformer": "1", "shape": "O1-C2-O3-H21 1°; O1-C2-C4-C5 -108°; C6-C7-C8-N9 118°; C8-N9-C10-C11 -124°", "relative_energy_kj_per_mol": 0.0}
{"conformer": "2", "shape": "O1-C2-O3-H21 -1°; O1-C2-C4-C5 -18°; C6-C7-C8-N9 -122°; C8-N9-C10-C11 -125°", "relative_energy_kj_per_mol": 0.7}
{"conformer": "3", "shape": "O1-C2-O3-H21 -1°; O1-C2-C4-C5 -28°; C6-C7-C8-N9 -4°; C8-N9-C10-C11 -124°", "relative_energy_kj_per_mol": 1.4}
{"conformer": "4", "shape": "O1-C2-O3-H21 0°; O1-C2-C4-C5 -8°; C6-C7-C8-N9 -6°; C8-N9-C10-C11 -126°", "relative_energy_kj_per_mol": 2.8}
{"conformer": "5", "shape": "O1-C2-O3-H21 -1°; O1-C2-C4-C5 -9°; C6-C7-C8-N9 124°; C8-N9-C10-C11 -119°", "relative_energy_kj_per_mol": 4.8}

O=C(O)[C@H]1CC[C@H](/C=N\[C@@H]2CC[C@@H]3OCCC[C@H]3C2)C1:

{"conformer": "1", "shape": "O1-C2-O3-H21 1°; O1-C2-C4-C5 -98°; C6-C7-C8-N9 134°; C8-N9-C10-C11 -88°; N9 on C10 axial; O14 on C13 equatorial; C17 on C18 equatorial; C12 on C13 equatorial; C19 on C18 equatorial", "relative_energy_kj_per_mol": 0.0}
{"conformer": "2", "shape": "O1-C2-O3-H21 1°; O1-C2-C4-C5 -99°; C6-C7-C8-N9 145°; C8-N9-C10-C11 -95°; N9 on C10 axial; O14 on C13 equatorial; C17 on C18 equatorial; C12 on C13 equatorial; C19 on C18 equatorial", "relative_energy_kj_per_mol": 0.3}
{"conformer": "3", "shape": "O1-C2-O3-H21 1°; O1-C2-C4-C5 -77°; C6-C7-C8-N9 95°; C8-N9-C10-C11 -142°; N9 on C10 axial; O14 on C13 equatorial; C17 on C18 equatorial; C12 on C13 equatorial; C19 on C18 equatorial", "relative_energy_kj_per_mol": 4.0}
{"conformer": "4", "shape": "O1-C2-O3-H21 0°; O1-C2-C4-C5 -54°; C6-C7-C8-N9 161°; C8-N9-C10-C11 -103°; N9 on C10 axial; O14 on C13 equatorial; C17 on C18 equatorial; C12 on C13 equatorial; C19 on C18 equatorial", "relative_energy_kj_per_mol": 5.3}
{"conformer": "5", "shape": "O1-C2-O3-H21 1°; O1-C2-C4-C5 -101°; C6-C7-C8-N9 163°; C8-N9-C10-C11 -120°", "relative_energy_kj_per_mol": 26.5}

O=C(O)[C@H]1CC[C@H](/C=N\O)C1:

{"conformer": "1", "shape": "O1-C2-O3-H12 1°; O1-C2-C4-C5 -102°; C6-C7-C8-N9 82°; C8-N9-O10-H20 178°", "relative_energy_kj_per_mol": 0.0}
{"conformer": "2", "shape": "O1-C2-O3-H12 -1°; O1-C2-C4-C5 -21°; C6-C7-C8-N9 162°; C8-N9-O10-H20 -177°", "relative_energy_kj_per_mol": 0.4}
{"conformer": "3", "shape": "O1-C2-O3-H12 -1°; O1-C2-C4-C5 -13°; C6-C7-C8-N9 117°; C8-N9-O10-H20 -180°", "relative_energy_kj_per_mol": 2.1}
{"conformer": "4", "shape": "O1-C2-O3-H12 0°; O1-C2-C4-C5 109°; C6-C7-C8-N9 125°; C8-N9-O10-H20 180°", "relative_energy_kj_per_mol": 3.8}

O=C(O)[C@H]1CC[C@@H](/C=N/O)C1:

{"conformer": "1", "shape": "O1-C2-O3-H12 1°; O1-C2-C4-C5 -97°; C6-C7-C8-N9 -117°; C8-N9-O10-H20 -180°", "relative_energy_kj_per_mol": 0.0}
{"conformer": "2", "shape": "O1-C2-O3-H12 0°; O1-C2-C4-C5 -95°; C6-C7-C8-N9 -119°; C8-N9-O10-H20 -180°", "relative_energy_kj_per_mol": 0.1}
{"conformer": "3", "shape": "O1-C2-O3-H12 1°; O1-C2-C4-C5 -114°; C6-C7-C8-N9 -9°; C8-N9-O10-H20 -180°", "relative_energy_kj_per_mol": 3.2}
{"conformer": "4", "shape": "O1-C2-O3-H12 -1°; O1-C2-C4-C5 -14°; C6-C7-C8-N9 -124°; C8-N9-O10-H20 -180°", "relative_energy_kj_per_mol": 4.7}
{"conformer": "5", "shape": "O1-C2-O3-H12 1°; O1-C2-C4-C5 -95°; C6-C7-C8-N9 -1°; C8-N9-O10-H20 -179°", "relative_energy_kj_per_mol": 5.0}

O=C(O)[C@H]1CC[C@H](CC(F)(F)F)[C@@]1(O)Oc1ccnnn1:

{"conformer": "1", "shape": "O1-C2-O3-H22 0°; O1-C2-C4-C5 -27°; C6-C7-C8-C9 70°; C7-C8-C9-F10 175°; C7-C13-O14-H31 -176°; hydrogen bond O14-H···N21 2.00 Å", "relative_energy_kj_per_mol": 0.0}
{"conformer": "2", "shape": "O1-C2-O3-H22 0°; O1-C2-C4-C5 156°; C6-C7-C8-C9 71°; C7-C8-C9-F10 -63°; C7-C13-O14-H31 -178°; hydrogen bond O14-H···N21 1.99 Å", "relative_energy_kj_per_mol": 2.7}
{"conformer": "3", "shape": "O1-C2-O3-H22 -1°; O1-C2-C4-C5 -26°; C6-C7-C8-C9 171°; C7-C8-C9-F10 -46°; C7-C13-O14-H31 -177°; hydrogen bond O14-H···N21 1.98 Å", "relative_energy_kj_per_mol": 4.7}
{"conformer": "4", "shape": "O1-C2-O3-H22 -1°; O1-C2-C4-C5 -11°; C6-C7-C8-C9 86°; C7-C8-C9-F10 61°; C7-C13-O14-H31 63°; hydrogen bond O14-H···N21 1.97 Å", "relative_energy_kj_per_mol": 15.6}

O=C(O)[C@H]1CC[C@@H](CC(F)(F)F)[C@]1(O)Oc1ccnnn1:

{"conformer": "1", "shape": "O1-C2-O3-H22 -5°; O1-C2-C4-C5 -77°; C6-C7-C8-C9 -73°; C7-C8-C9-F10 64°; C7-C13-O14-H31 135°; hydrogen bond O14-H···O1 1.79 Å", "relative_energy_kj_per_mol": 0.0}
{"conformer": "2", "shape": "O1-C2-O3-H22 -2°; O1-C2-C4-C5 -22°; C6-C7-C8-C9 -82°; C7-C8-C9-F10 62°; C7-C13-O14-H31 179°; hydrogen bond O14-H···N21 2.00 Å", "relative_energy_kj_per_mol": 10.7}
{"conformer": "3", "shape": "O1-C2-O3-H22 1°; O1-C2-C4-C5 -97°; C6-C7-C8-C9 -73°; C7-C8-C9-F10 62°; C7-C13-O14-H31 161°; hydrogen bond O14-H···O1 1.88 Å", "relative_energy_kj_per_mol": 10.9}
{"conformer": "4", "shape": "O1-C2-O3-H22 1°; O1-C2-C4-C5 -102°; C6-C7-C8-C9 -79°; C7-C8-C9-F10 -58°; C7-C13-O14-H31 159°; hydrogen bond O14-H···O1 1.84 Å", "relative_energy_kj_per_mol": 16.1}